## Calculated conformers (gas phase, atoms numbered as in the SMILES, hydrogens last, machine-learned potential, ±0.1 kcal/mol)

### CS[C@]1(SCN[C@H]2CCCCc3ncccc32)C[C@@H](C(N)=O)NN1

| conformer | shape | energy above the lowest (kcal/mol) |
| --- | --- | --- |
| 1 | C1-S2-C3-S4 64°; S2-C3-S4-C5 69°; C3-S4-C5-N6 81°; S4-C5-N6-C7 56°; C5-N6-C7-C8 60°; hydrogen bond N23-H···O22 2.10 Å | 0.00 |
| 2 | C1-S2-C3-S4 61°; S2-C3-S4-C5 61°; C3-S4-C5-N6 80°; S4-C5-N6-C7 179°; C5-N6-C7-C8 166° | 1.98 |
| 3 | C1-S2-C3-S4 54°; S2-C3-S4-C5 55°; C3-S4-C5-N6 69°; S4-C5-N6-C7 76°; C5-N6-C7-C8 69°; hydrogen bond N24-H···N6 2.14 Å | 2.05 |
| 4 | C1-S2-C3-S4 174°; S2-C3-S4-C5 -175°; C3-S4-C5-N6 -76°; S4-C5-N6-C7 -157°; C5-N6-C7-C8 154°; hydrogen bond N21-H···N13 2.30 Å; hydrogen bond N23-H···N6 2.11 Å | 2.14 |
| 5 | C1-S2-C3-S4 -104°; S2-C3-S4-C5 56°; C3-S4-C5-N6 -87°; S4-C5-N6-C7 -61°; C5-N6-C7-C8 169° | 3.58 |

### CS[C@]1(SCN[C@@H]2CCCCc3ncccc32)C[C@H](C(N)=O)NN1

| conformer | shape | energy above the lowest (kcal/mol) |
| --- | --- | --- |
| 1 | C1-S2-C3-S4 56°; S2-C3-S4-C5 56°; C3-S4-C5-N6 73°; S4-C5-N6-C7 178°; C5-N6-C7-C8 51°; hydrogen bond N24-H···N6 2.18 Å | 0.00 |
| 2 | C1-S2-C3-S4 -179°; S2-C3-S4-C5 62°; C3-S4-C5-N6 129°; S4-C5-N6-C7 -78°; C5-N6-C7-C8 -75° | 0.18 |
| 3 | C1-S2-C3-S4 57°; S2-C3-S4-C5 56°; C3-S4-C5-N6 -91°; S4-C5-N6-C7 -172°; C5-N6-C7-C8 -76° | 1.58 |
| 4 | C1-S2-C3-S4 -66°; S2-C3-S4-C5 179°; C3-S4-C5-N6 -74°; S4-C5-N6-C7 -176°; C5-N6-C7-C8 -170°; hydrogen bond N24-H···N6 2.09 Å | 1.78 |
| 5 | C1-S2-C3-S4 71°; S2-C3-S4-C5 52°; C3-S4-C5-N6 -99°; S4-C5-N6-C7 -179°; C5-N6-C7-C8 -159° | 4.92 |

### CP(C)[C@@H]1C=C[C@H]([C@H]2CO2)C=C1

| conformer | shape | energy above the lowest (kcal/mol) |
| --- | --- | --- |
| 1 | C1-P2-C4-C5 75°; C6-C7-C8-C9 92° | 0.00 |
| 2 | C1-P2-C4-C5 52°; C6-C7-C8-C9 93° | 0.06 |
| 3 | C1-P2-C4-C5 47°; C6-C7-C8-C9 -25° | 0.60 |
| 4 | C1-P2-C4-C5 -70°; C6-C7-C8-C9 91° | 0.66 |
| 5 | C1-P2-C4-C5 -70°; C6-C7-C8-C9 -31° | 0.81 |

### CP(C)[C@@H]1C=C[C@@H]([C@H]2CO2)C=C1

| conformer | shape | energy above the lowest (kcal/mol) |
| --- | --- | --- |
| 1 | C1-P2-C4-C5 72°; C6-C7-C8-C9 -143° | 0.00 |
| 2 | C1-P2-C4-C5 175°; C6-C7-C8-C9 96° | 0.27 |
| 3 | C1-P2-C4-C5 -169°; C6-C7-C8-C9 -143° | 1.07 |
| 4 | C1-P2-C4-C5 -170°; C6-C7-C8-C9 96° | 1.39 |
| 5 | C1-P2-C4-C5 75°; C6-C7-C8-C9 -18° | 2.26 |

### O=C(Nc1ccnnc1)NC1CCCCC1

| conformer | shape | energy above the lowest (kcal/mol) |
| --- | --- | --- |
| 1 | O1-C2-N3-C4 2°; C2-N3-C4-C5 8°; O1-C2-N10-C11 -9°; C2-N10-C11-C12 -73°; N10 on C11 equatorial | 0.00 |
| 2 | O1-C2-N3-C4 -1°; C2-N3-C4-C5 2°; O1-C2-N10-C11 -164°; C2-N10-C11-C12 -170°; N10 on C11 equatorial | 1.09 |
| 3 | O1-C2-N3-C4 1°; C2-N3-C4-C5 -170°; O1-C2-N10-C11 -9°; C2-N10-C11-C12 -75°; N10 on C11 equatorial | 1.49 |
| 4 | O1-C2-N3-C4 -1°; C2-N3-C4-C5 179°; O1-C2-N10-C11 162°; C2-N10-C11-C12 -66°; N10 on C11 equatorial | 2.78 |
| 5 | O1-C2-N3-C4 159°; C2-N3-C4-C5 -13°; O1-C2-N10-C11 5°; C2-N10-C11-C12 61°; N10 on C11 equatorial | 3.79 |

### CC(C)(C)CNC(=O)CC(F)F

| conformer | shape | energy above the lowest (kcal/mol) |
| --- | --- | --- |
| 1 | C1-C2-C5-N6 -60°; C2-C5-N6-C7 100°; C5-N6-C7-O8 3°; N6-C7-C9-C10 119°; C7-C9-C10-F11 -67° | 0.00 |
| 2 | C1-C2-C5-N6 61°; C2-C5-N6-C7 -102°; C5-N6-C7-O8 2°; N6-C7-C9-C10 126°; C7-C9-C10-F11 -70° | 0.43 |
| 3 | C1-C2-C5-N6 -61°; C2-C5-N6-C7 -105°; C5-N6-C7-O8 3°; N6-C7-C9-C10 78°; C7-C9-C10-F11 -69° | 1.04 |